Bond lengths and angles of FC(F)(F)O[C@H]1C[C@H](Br)[C@H](C(F)(F)F)c2c1n[nH]c2OCN1CC1 (calculated, gas phase, atoms numbered as in the SMILES, hydrogens last)

bond: length (Å)
F1-C2: 1.343
C2-F3: 1.321
C2-F4: 1.336
C2-O5: 1.336
O5-C6: 1.457
C6-C7: 1.525
C7-C8: 1.527
C8-Br9: 1.948
C8-C10: 1.539
C10-C11: 1.530
C11-F12: 1.338
C11-F13: 1.341
C11-F14: 1.332
C10-C15: 1.498
C15:C16: 1.408
C16:N17: 1.326
N17:N18: 1.348
N18:C19: 1.351
C19-O20: 1.347
O20-C21: 1.417
C21-N22: 1.448
N22-C23: 1.465
C23-C24: 1.480
C16-C6: 1.486
C24-N22: 1.465
C19:C15: 1.378

angle: value (degrees)
F1-C2-F3: 108.2
F1-C2-F4: 106.2
F1-C2-O5: 112.6
F3-C2-F4: 108.4
F3-C2-O5: 108.4
F4-C2-O5: 112.8
C2-O5-C6: 115.2
O5-C6-C7: 108.4
O5-C6-C16: 107.2
C7-C6-C16: 110.1
C6-C7-C8: 110.7
C7-C8-Br9: 109.3
C7-C8-C10: 114.5
Br9-C8-C10: 113.4